**Bond strengths of O=C(O)CNS(=O)(=O)CO, calculated (isolated molecules, 298.15 K, ±2 kJ/mol)**

bond	radicals formed	bond dissociation enthalpy (kJ/mol)
C-O	O=[C]CNS(=O)(=O)CO + hydroxyl radical, [OH]	456
C-C	O=[C]O + [CH2]NS(=O)(=O)CO	357
C-N	[CH2]C(=O)O + [NH]S(=O)(=O)CO	351
N-S	[NH]CC(=O)O + O=[S](=O)CO	303
C-S	O=C(O)CN[S](=O)=O + [CH2]O	291
C-O	[CH2]S(=O)(=O)NCC(=O)O + hydroxyl radical, [OH]	395
O-H	[O]C(=O)CNS(=O)(=O)CO + hydrogen atom, [H]	467
C-H	O=C(O)[CH]NS(=O)(=O)CO + hydrogen atom, [H]	352
N-H	O=C(O)C[N]S(=O)(=O)CO + hydrogen atom, [H]	434
C-H	O=C(O)CNS(=O)(=O)[CH]O + hydrogen atom, [H]	388
O-H	[O]CS(=O)(=O)NCC(=O)O + hydrogen atom, [H]	450